Distorted molecules, calculated positions (Å) and forces (kJ/mol/Å, ±0.9). Atoms in the order of the SMILES, hydrogens last

F[C@@H]1CCC=C[C@H]1[C@@H]1CO1

Energy above the relaxed shape: 34.0 kJ/mol

atom	x (Å)	y (Å)	z (Å)	Fx (kJ/mol/Å)	Fy (kJ/mol/Å)	Fz (kJ/mol/Å)
F1	-1.033	0.836	2.126	-40.0	27.7	40.6
C2	-0.366	0.767	0.919	196.2	81.3	52.0
C3	-0.744	1.940	0.017	50.2	-142.7	5.3
C4	0.135	1.910	-1.235	43.7	-81.8	3.4
C5	0.272	0.521	-1.844	-143.3	-25.2	314.1
C6	-0.128	-0.568	-1.140	99.3	-81.3	-61.3
C7	-0.630	-0.562	0.329	-66.6	-31.7	-238.2
C8	-0.073	-1.680	1.151	32.4	-72.1	-66.7
C9	1.244	-2.268	0.892	-99.1	49.1	-120.8
O10	0.048	-2.975	0.475	16.9	87.2	79.1
H11	0.738	0.824	1.184	-99.2	7.1	-32.2
H12	-1.784	1.773	-0.215	-45.0	26.2	-32.4
H13	-0.627	2.845	0.574	0.2	58.0	22.2
H14	-0.255	2.542	-1.995	-40.5	77.2	-52.7
H15	1.143	2.276	-1.018	-7.2	9.6	12.2
H16	0.660	0.430	-2.804	55.3	-18.0	-145.1
H17	0.039	-1.582	-1.615	-45.0	116.5	69.6
H18	-1.729	-0.685	0.259	33.0	-4.7	23.1
H19	-0.469	-1.717	2.152	-5.9	-22.9	20.8
H20	1.820	-1.883	0.049	0.1	-8.2	32.3
H21	1.759	-2.710	1.695	64.4	-51.0	74.1

CC(=O)O[C@@H]1NC(=O)[C@H]1C(F)(F)F

Energy above the relaxed shape: 767.0 kJ/mol

atom	x (Å)	y (Å)	z (Å)	Fx (kJ/mol/Å)	Fy (kJ/mol/Å)	Fz (kJ/mol/Å)
C1	0.164	1.443	-2.877	206.6	190.2	-1596.9
C2	-0.396	1.133	-1.851	-1068.3	-588.2	2016.1
O3	-1.502	1.376	-1.217	347.6	82.5	-416.3
O4	0.274	0.116	-0.896	321.5	370.9	-745.0
C5	-0.374	-0.006	0.190	-150.1	-794.6	372.5
N6	-0.349	0.854	1.248	-529.2	798.0	-115.5
C7	0.439	0.407	2.196	58.4	-329.4	-297.2
O8	0.825	0.726	3.237	75.0	86.5	252.1
C9	0.724	-0.914	1.075	-895.7	391.7	352.7
C10	0.260	-2.143	1.502	-267.2	-516.0	517.7
F11	-1.138	-2.180	2.145	356.7	90.3	-130.3
F12	1.152	-2.669	2.623	-222.9	120.0	-296.0
F13	0.101	-3.122	0.628	82.6	44.1	3.7
H14	-0.654	2.012	-3.467	155.9	-19.4	70.4
H15	1.068	1.909	-2.913	235.0	109.3	18.4
H16	0.190	0.492	-3.563	48.3	127.3	120.3
H17	-1.317	-0.716	-0.005	131.1	201.2	89.7
H18	-1.068	1.880	1.130	288.5	-373.4	106.2
H19	1.592	-0.894	0.773	826.0	8.9	-323.0

CP(C)C[C@@H](C(=O)O)C(F)(F)F

Energy above the relaxed shape: 529.3 kJ/mol

atom	x (Å)	y (Å)	z (Å)	Fx (kJ/mol/Å)	Fy (kJ/mol/Å)	Fz (kJ/mol/Å)
C1	-1.507	-2.365	1.239	152.7	208.5	-805.8
P2	-1.285	-0.531	0.734	-68.8	-80.8	-140.9
C3	-2.104	-0.623	-1.058	-424.0	441.1	616.1
C4	0.517	-0.465	0.198	-440.9	-138.0	-704.9
C5	0.890	0.889	-0.408	-163.7	-284.6	201.6
C6	0.880	1.700	0.695	200.7	858.8	1298.9
O7	1.360	1.582	1.923	-149.7	-168.9	-586.6
O8	0.300	3.084	0.688	-11.1	-269.4	-328.4
C9	2.121	0.826	-1.062	558.1	166.2	173.0
F10	2.089	0.113	-2.123	34.3	51.7	-181.5
F11	3.064	0.180	-0.223	-115.9	150.7	-143.6
F12	2.627	2.250	-1.171	-96.4	-386.6	-71.9
H13	-1.085	-3.033	0.407	-87.4	81.3	101.9
H14	-2.478	-2.476	1.386	-403.8	-74.7	60.4
H15	-0.974	-2.508	2.002	383.3	-118.3	613.6
H16	-3.298	-0.794	-0.789	299.4	50.1	-98.3
H17	-1.749	-1.315	-1.619	219.7	-447.1	-344.6
H18	-1.947	0.380	-1.461	-37.2	-17.0	-19.7
H19	1.078	-0.749	0.918	387.5	-136.3	471.1
H20	0.656	-1.254	-0.677	-30.5	127.2	165.2
H21	0.134	1.285	-0.928	-257.2	97.1	-299.4
H22	0.387	3.558	1.523	50.7	-111.2	23.6

Cc1ccc(CCCF)cc1

Energy above the relaxed shape: 151.4 kJ/mol

atom	x (Å)	y (Å)	z (Å)	Fx (kJ/mol/Å)	Fy (kJ/mol/Å)	Fz (kJ/mol/Å)
C1	2.491	-2.717	-0.889	-486.1	-272.5	113.7
C2	1.296	-1.711	-0.626	383.1	-222.5	-127.7
C3	1.112	-0.710	-1.505	-34.4	294.9	-472.6
C4	0.027	0.228	-1.410	82.3	-176.8	134.3
C5	-0.792	0.083	-0.282	-73.5	81.2	-21.6
C6	-1.936	1.145	-0.054	388.7	-261.5	206.9
C7	-1.324	2.374	0.523	-128.5	259.6	-335.8
C8	-0.694	2.223	1.786	179.1	121.4	335.1
F9	-1.594	1.778	2.741	-35.4	-39.1	17.0
C10	-0.527	-0.955	0.628	-6.7	90.5	-107.5
C11	0.497	-1.845	0.440	-85.4	-78.4	191.2
H12	2.860	-3.146	0.054	-21.7	15.9	-24.7
H13	3.259	-2.292	-1.376	243.1	147.2	-182.9
H14	2.037	-3.636	-1.523	117.6	197.1	125.5
H15	1.731	-0.636	-2.541	-112.3	-30.6	267.9
H16	-0.175	0.996	-2.139	19.1	2.2	-16.3
H17	-2.355	1.295	-0.954	-172.0	74.2	-285.6
H18	-2.601	0.748	0.660	-107.4	-47.6	56.1
H19	-0.609	2.858	-0.209	-45.6	-66.1	71.8
H20	-2.175	3.097	0.533	66.7	-8.4	54.9
H21	-0.239	3.137	2.239	-71.8	-4.5	-72.0
H22	0.165	1.587	1.823	21.6	-104.2	-43.6
H23	-1.119	-1.055	1.474	-111.0	-6.7	135.4
H24	0.661	-2.661	1.150	-9.4	34.3	-19.7

C=C/C=C(/C(=O)c1ccco1)[C@@H]1CO1

Energy above the relaxed shape: 989.8 kJ/mol

atom	x (Å)	y (Å)	z (Å)	Fx (kJ/mol/Å)	Fy (kJ/mol/Å)	Fz (kJ/mol/Å)
C1	0.180	3.190	2.148	-1240.1	-2490.0	-1962.6
C2	0.817	2.251	1.260	-55.9	357.3	252.0
C3	0.204	1.185	0.482	-35.2	392.9	362.0
C4	0.780	0.346	-0.271	278.3	-327.5	-251.1
C5	-0.077	-0.637	-1.124	1204.3	230.8	-503.7
O6	0.559	-1.044	-2.228	-229.0	131.2	338.2
C7	-1.258	-1.089	-0.915	-829.0	-455.0	526.9
C8	-2.136	-1.934	-1.585	109.3	209.6	-24.3
C9	-3.234	-2.140	-0.664	-477.3	-446.9	-832.4
C10	-3.122	-1.594	0.448	629.5	286.9	501.7
O11	-1.679	-1.088	0.541	-249.2	58.4	-302.0
C12	2.354	0.463	-0.454	-712.1	-64.3	-1075.2
C13	3.251	-0.611	-0.183	-844.5	-433.2	568.0
O14	3.269	0.573	0.371	501.3	539.8	785.3
H15	-1.044	2.926	2.023	309.3	120.1	108.2
H16	0.431	3.765	2.603	934.2	2014.7	1568.5
H17	1.838	2.500	1.133	112.4	-46.0	-23.4
H18	-0.781	1.104	0.699	-306.7	-27.6	23.1
H19	-1.911	-2.086	-2.672	-91.7	-33.5	122.4
H20	-4.288	-2.663	-1.025	290.9	120.0	99.8
H21	-3.424	-1.717	1.429	-130.9	1.4	129.5
H22	2.531	0.886	-1.621	-32.3	-50.0	297.0
H23	2.775	-1.475	0.483	115.4	168.1	-122.2
H24	3.950	-0.871	-0.699	749.0	-257.2	-585.9

C=C[C@@H]1C=C1S(C)(=O)=O

Energy above the relaxed shape: 23.1 kJ/mol

atom	x (Å)	y (Å)	z (Å)	Fx (kJ/mol/Å)	Fy (kJ/mol/Å)	Fz (kJ/mol/Å)
C1	0.575	-1.909	2.118	101.9	-54.9	65.7
C2	-0.209	-1.171	1.344	-81.5	5.5	25.8
C3	-0.201	0.299	1.334	56.4	44.3	-30.2
C4	-1.409	1.124	0.931	39.9	-60.6	20.4
C5	-0.509	1.005	0.024	96.5	21.8	-86.8
S6	0.135	1.486	-1.571	-431.0	-53.0	9.0
C7	0.522	-0.073	-2.254	-165.1	-43.9	-51.0
O8	1.330	2.171	-1.356	199.9	133.8	21.1
O9	-1.004	2.084	-2.271	178.2	-74.4	64.6
H10	1.347	-1.446	2.766	-57.9	-26.2	-47.3
H11	0.534	-3.006	2.137	-7.8	60.8	-8.0
H12	-0.999	-1.637	0.761	15.8	-5.4	-13.1
H13	0.540	0.760	2.000	-26.6	-12.6	-18.8
H14	-2.330	1.480	1.277	-90.3	43.1	25.7
H15	1.233	-0.543	-1.614	40.7	-43.7	42.6
H16	-0.421	-0.670	-2.403	98.4	57.4	33.0
H17	0.947	0.136	-3.215	32.4	8.1	-52.9

CC(=O)[C@@H](O)c1ccccc1

Energy above the relaxed shape: 28.1 kJ/mol

atom	x (Å)	y (Å)	z (Å)	Fx (kJ/mol/Å)	Fy (kJ/mol/Å)	Fz (kJ/mol/Å)
C1	-0.274	1.985	-1.533	11.5	-10.9	-6.1
C2	0.633	2.038	-0.341	-54.7	19.3	57.8
O3	0.790	3.040	0.323	11.4	44.1	-6.0
C4	1.325	0.792	0.138	238.5	-127.4	-394.3
O5	2.152	1.016	1.198	-8.6	45.2	104.1
C6	0.422	-0.376	0.261	-71.9	-20.6	74.8
C7	-0.294	-0.468	1.453	-20.9	-30.7	2.5
C8	-1.226	-1.483	1.629	-3.3	-2.5	6.5
C9	-1.452	-2.412	0.616	1.8	1.4	1.6
C10	-0.734	-2.327	-0.571	-0.4	3.2	4.2
C11	0.201	-1.311	-0.745	12.9	10.6	-3.4
H12	0.210	1.473	-2.363	-1.2	0.3	-1.8
H13	-1.164	1.410	-1.277	1.7	1.1	1.8
H14	-0.558	2.991	-1.822	2.5	1.7	1.8
H15	2.042	0.516	-0.794	-133.0	54.2	137.7
H16	2.042	1.961	1.380	11.7	7.2	21.5
H17	-0.103	0.247	2.241	-1.3	0.3	-0.2
H18	-1.776	-1.553	2.557	-0.3	-0.6	-0.6
H19	-2.176	-3.203	0.757	0.1	0.6	0.0
H20	-0.894	-3.053	-1.355	1.3	1.2	0.1
H21	0.770	-1.254	-1.664	2.2	2.1	-1.9

O=C(CO)[C@@H](O)Cc1ccccc1

Energy above the relaxed shape: 181.5 kJ/mol

atom	x (Å)	y (Å)	z (Å)	Fx (kJ/mol/Å)	Fy (kJ/mol/Å)	Fz (kJ/mol/Å)
O1	-2.296	-1.611	-0.913	18.0	42.6	-32.6
C2	-1.213	-1.644	-0.370	0.0	-159.9	70.7
C3	-0.018	-2.351	-1.046	-200.7	-92.9	154.6
O4	-0.425	-2.731	-2.294	-127.7	22.3	-163.3
C5	-1.084	-1.279	1.095	97.8	18.3	78.4
O6	0.184	-1.663	1.633	169.9	122.1	-39.2
C7	-1.259	0.199	1.304	-215.3	146.2	-628.1
C8	-0.163	1.066	0.543	-110.9	-152.4	182.1
C9	-0.224	1.382	-0.843	-791.1	-501.4	497.2
C10	0.740	1.921	-1.396	698.1	448.4	-512.1
C11	1.911	2.344	-0.705	-129.6	-111.7	227.4
C12	2.017	2.113	0.679	-192.7	-64.2	-139.0
C13	0.935	1.404	1.299	102.3	134.4	-151.3
H14	0.765	-1.636	-1.011	122.8	35.4	-23.6
H15	0.205	-3.282	-0.418	1.8	139.3	-53.6
H16	-1.387	-2.446	-2.417	168.8	-43.1	45.5
H17	-1.837	-1.869	1.667	41.6	44.9	-48.8
H18	0.897	-0.932	1.466	-215.8	-177.4	25.9
H19	-2.315	0.492	0.806	206.5	-65.0	85.9
H20	-1.393	0.470	2.253	10.3	86.5	379.3
H21	-1.184	1.050	-1.304	97.2	49.7	-12.5
H22	0.667	2.143	-2.472	28.5	-2.0	50.8
H23	2.644	2.877	-1.189	144.4	95.3	-108.8
H24	2.794	2.479	1.294	83.8	27.1	19.3
H25	0.957	1.292	2.348	-8.1	-42.4	95.9